# Enthalpies of isomers (calculated, gas phase, 298.15 K)

## C5H4F3NOS (±0.5 kcal/mol)

{"isomer": "FC(F)(F)Oc1cc[nH]c1S", "relative_enthalpy_kcal_per_mol": 0.0}
{"isomer": "COc1csc(C(F)(F)F)n1", "relative_enthalpy_kcal_per_mol": 6.3}
{"isomer": "N#CCCC(=S)OC(F)(F)F", "relative_enthalpy_kcal_per_mol": 6.8}
{"isomer": "CSc1cc(C(F)(F)F)on1", "relative_enthalpy_kcal_per_mol": 29.4}

## C15H20N2O3S (±0.3 kcal/mol)

{"isomer": "O=C(OC/C=N/[C@H]1CCCSC1)c1cccc(CCO)n1", "relative_enthalpy_kcal_per_mol": 0.0}
{"isomer": "O=C(OC/C=N\\[C@H]1CCCSC1)c1cccc(CCO)n1", "relative_enthalpy_kcal_per_mol": 3.0}

## C13H14N2 (±0.7 kcal/mol)

{"isomer": "c1ncc2c3c(ccc2n1)CCCCC3", "relative_enthalpy_kcal_per_mol": 0.0}
{"isomer": "CCc1ccnc(Cc2ccccc2)n1", "relative_enthalpy_kcal_per_mol": 2.7}
{"isomer": "c1ccc2c3c(cnc2c1)CCNCC3", "relative_enthalpy_kcal_per_mol": 6.0}
{"isomer": "NCc1cncc(Cc2ccccc2)c1", "relative_enthalpy_kcal_per_mol": 11.0}
{"isomer": "Cc1ccccc1CNc1cccnc1", "relative_enthalpy_kcal_per_mol": 11.6}
{"isomer": "CN(C)c1cccnc1-c1ccccc1", "relative_enthalpy_kcal_per_mol": 18.9}
{"isomer": "CC(C)c1ccc(-c2ccccc2)nn1", "relative_enthalpy_kcal_per_mol": 24.1}
{"isomer": "Cc1ccc(-c2cc(C3CC3)[nH]n2)cc1", "relative_enthalpy_kcal_per_mol": 30.7}
{"isomer": "N#Cc1ccc(/C=C/[C@H]2C[C@@H]2CN)cc1", "relative_enthalpy_kcal_per_mol": 41.8}
{"isomer": "C=C[C@H](N/C=C\\CC#N)c1ccccc1", "relative_enthalpy_kcal_per_mol": 42.4}
{"isomer": "CC#CC[C@](N)(C#N)c1ccc(C)cc1", "relative_enthalpy_kcal_per_mol": 45.7}
{"isomer": "C#CCC[C@H](CN)c1ccc(C#N)cc1", "relative_enthalpy_kcal_per_mol": 50.8}

## C7H12O4 (±0.5 kcal/mol)

{"isomer": "CC(=O)O/C=C\\[C@H](O)CCO", "relative_enthalpy_kcal_per_mol": 0.0}
{"isomer": "COC[C@H](O)/C=C/C(=O)OC", "relative_enthalpy_kcal_per_mol": 10.3}
{"isomer": "COC/C=C/OCCC(=O)O", "relative_enthalpy_kcal_per_mol": 10.4}
{"isomer": "COCCO/C=C\\CC(=O)O", "relative_enthalpy_kcal_per_mol": 11.0}
{"isomer": "COC/C=C/OCOC(C)=O", "relative_enthalpy_kcal_per_mol": 16.3}
{"isomer": "COC/C=C/OCC(=O)OC", "relative_enthalpy_kcal_per_mol": 23.9}

## C6H11ClO (±0.4 kcal/mol)

{"isomer": "O[C@@H]1CC[C@@H](Cl)CC1", "relative_enthalpy_kcal_per_mol": 0.0}
{"isomer": "CC[C@H](Cl)CC(C)=O", "relative_enthalpy_kcal_per_mol": 2.9}
{"isomer": "CC(C)[C@H](C=O)CCl", "relative_enthalpy_kcal_per_mol": 12.6}
{"isomer": "C/C(=C\\CCO)CCl", "relative_enthalpy_kcal_per_mol": 21.4}

## C11H11F3 (±0.6 kcal/mol)

{"isomer": "FC(F)(F)C/C=C/Cc1ccccc1", "relative_enthalpy_kcal_per_mol": 0.0}
{"isomer": "C/C=C/Cc1ccc(C(F)(F)F)cc1", "relative_enthalpy_kcal_per_mol": 1.3}
{"isomer": "FC(F)(F)/C=C/CCc1ccccc1", "relative_enthalpy_kcal_per_mol": 2.4}
{"isomer": "C=CCCc1ccc(C(F)(F)F)cc1", "relative_enthalpy_kcal_per_mol": 3.6}

## C12H13N7S (±0.9 kcal/mol)

{"isomer": "CN(c1ncnc2snnc12)[C@H]1CCCc2nc[nH]c21", "relative_enthalpy_kcal_per_mol": 0.0}
{"isomer": "C(#C[C@H]1CNCN1)c1ccn(CSc2cnncn2)n1", "relative_enthalpy_kcal_per_mol": 84.0}

## C6H12OSi (±0.18 kcal/mol)

{"isomer": "C=CC[C@H](O)/C=C/[SiH3]", "relative_enthalpy_kcal_per_mol": 0.0}
{"isomer": "C=CC[C@H](O)/C=C\\[SiH3]", "relative_enthalpy_kcal_per_mol": 0.8}